**Bond lengths and angles, computed (gas phase, atoms numbered as in the SMILES, hydrogens last)**

CC(=O)OCN(C)C(=O)CCl:

bond,length (Å)
C1-C2,1.497
C2=O3,1.204
C2-O4,1.350
O4-C5,1.441
C5-N6,1.424
N6-C7,1.455
N6-C8,1.367
C8=O9,1.217
C8-C10,1.516
C10-Cl11,1.788

angle,value (degrees)
C1-C2-O3,125.5
C1-C2-O4,111.0
O3-C2-O4,123.4
C2-O4-C5,115.9
O4-C5-N6,111.2
C5-N6-C7,117.2
C5-N6-C8,125.2
C7-N6-C8,117.1
N6-C8-O9,121.3
N6-C8-C10,118.7
O9-C8-C10,120.0
C8-C10-Cl11,111.4

CC(=O)OCN(C)C(=O)CF:

bond,length (Å)
C1-C2,1.497
C2=O3,1.204
C2-O4,1.350
O4-C5,1.442
C5-N6,1.426
N6-C7,1.454
N6-C8,1.368
C8=O9,1.217
C8-C10,1.518
C10-F11,1.390

angle,value (degrees)
C1-C2-O3,125.6
C1-C2-O4,111.0
O3-C2-O4,123.4
C2-O4-C5,115.8
O4-C5-N6,111.3
C5-N6-C7,116.4
C5-N6-C8,124.5
C7-N6-C8,117.4
N6-C8-O9,121.9
N6-C8-C10,119.0
O9-C8-C10,119.0
C8-C10-F11,112.4

CC(=O)OCN(C)C(=O)CN:

bond,length (Å)
C1-C2,1.498
C2=O3,1.203
C2-O4,1.353
O4-C5,1.446
C5-N6,1.422
N6-C7,1.458
N6-C8,1.373
C8=O9,1.217
C8-C10,1.530
C10-N11,1.446

angle,value (degrees)
C1-C2-O3,125.7
C1-C2-O4,110.8
O3-C2-O4,123.5
C2-O4-C5,116.0
O4-C5-N6,113.1
C5-N6-C7,119.6
C5-N6-C8,121.6
C7-N6-C8,117.2
N6-C8-O9,121.2
N6-C8-C10,117.6
O9-C8-C10,121.2
C8-C10-N11,114.0

CC(=O)OCN(C)C(=O)C[N+](=O)[O-]:

bond,length (Å)
C1-C2,1.496
C2=O3,1.205
C2-O4,1.350
O4-C5,1.435
C5-N6,1.428
N6-C7,1.457
N6-C8,1.363
C8=O9,1.217
C8-C10,1.520
C10-N11,1.497
N11=O12,1.224
N11-O13,1.216

angle,value (degrees)
C1-C2-O3,125.7
C1-C2-O4,111.0
O3-C2-O4,123.3
C2-O4-C5,115.6
O4-C5-N6,110.9
C5-N6-C7,116.4
C5-N6-C8,125.3
C7-N6-C8,116.9
N6-C8-O9,121.9
N6-C8-C10,119.1
O9-C8-C10,119.0
C8-C10-N11,110.8
C10-N11-O12,117.4
C10-N11-O13,117.1

CC(=O)OCN(C)C(=O)C[Si](C)(C)C:

bond,length (Å)
C1-C2,1.499
C2=O3,1.205
C2-O4,1.346
O4-C5,1.450
C5-N6,1.415
N6-C7,1.455
N6-C8,1.383
C8=O9,1.219
C8-C10,1.502
C10-Si11,1.896
Si11-C12,1.861
Si11-C13,1.866
Si11-C14,1.869

angle,value (degrees)
C1-C2-O3,125.8
C1-C2-O4,111.2
O3-C2-O4,123.0
C2-O4-C5,114.4
O4-C5-N6,108.8
C5-N6-C7,116.9
C5-N6-C8,122.6
C7-N6-C8,117.3
N6-C8-O9,120.3
N6-C8-C10,118.5
O9-C8-C10,121.1
C8-C10-Si11,112.4
C10-Si11-C12,108.5
C10-Si11-C13,107.4

CC(=O)OCN(C)C(=O)Cc1ccc(Cl)cc1:

bond,length (Å)
C1-C2,1.497
C2=O3,1.205
C2-O4,1.348
O4-C5,1.444
C5-N6,1.418
N6-C7,1.456
N6-C8,1.375
C8=O9,1.218
C8-C10,1.520
C10-C11,1.511
C11:C12,1.396
C12:C13,1.388
C13:C14,1.390
C14-Cl15,1.732
C14:C16,1.386
C16:C17,1.391
C17:C11,1.391

angle,value (degrees)
C1-C2-O3,125.9
C1-C2-O4,111.2
O3-C2-O4,122.9
C2-O4-C5,114.5
O4-C5-N6,108.7
C5-N6-C7,117.1
C5-N6-C8,122.7
C7-N6-C8,116.9
N6-C8-O9,121.0
N6-C8-C10,118.4
O9-C8-C10,120.6
C8-C10-C11,111.6
C10-C11-C12,120.0
C10-C11-C17,121.2